Conformers, computed (isolated molecules, atoms numbered as in the SMILES, hydrogens last, machine-learned potential, ±0.004 eV)

**c1ccc2c(c1)NC[C@@H]2O[C@@H]1CCC[C@@H]2OC[C@H]3CCCC[C@@]321**

conformer: shape | energy above the lowest (eV)
1: C8-C9-O10-C11 179°; C9-O10-C11-C12 -86°; O10 on C11 equatorial; O16 on C15 equatorial; C22 on C23 axial; C18 on C23 equatorial; C17 on C18 equatorial; C11 on C23 axial; C15 on C23 equatorial | 0.000
2: C8-C9-O10-C11 76°; C9-O10-C11-C12 -107° | 0.016
3: C8-C9-O10-C11 -53°; C9-O10-C11-C12 -94° | 0.023
4: C8-C9-O10-C11 105°; C9-O10-C11-C12 -74°; O10 on C11 equatorial; O16 on C15 equatorial; C22 on C23 axial; C18 on C23 equatorial; C17 on C18 equatorial; C11 on C23 axial; C15 on C23 equatorial | 0.033
5: C8-C9-O10-C11 102°; C9-O10-C11-C12 -71°; O10 on C11 equatorial; O16 on C15 equatorial; C22 on C23 axial; C18 on C23 equatorial; C17 on C18 equatorial; C11 on C23 axial; C15 on C23 equatorial | 0.066

**c1ccc2c(c1)NC[C@@H]2O[C@@H]1CCC[C@H]2OC[C@H]3CCCC[C@@]321**

1: C8-C9-O10-C11 105°; C9-O10-C11-C12 -66°; O10 on C11 equatorial; O16 on C15 axial; C22 on C23 axial; C18 on C23 equatorial; C17 on C18 equatorial; C11 on C23 axial; C15 on C23 equatorial | 0.000
2: C8-C9-O10-C11 -172°; C9-O10-C11-C12 -72° | 0.009
3: C8-C9-O10-C11 73°; C9-O10-C11-C12 -109°; O10 on C11 equatorial; O16 on C15 axial; C22 on C23 axial; C18 on C23 equatorial; C17 on C18 equatorial; C11 on C23 axial; C15 on C23 equatorial | 0.044
4: C8-C9-O10-C11 -169°; C9-O10-C11-C12 -69° | 0.057
5: C8-C9-O10-C11 102°; C9-O10-C11-C12 -64° | 0.126

**c1ccc2c(c1)OC[C@@H]1CCCC[C@@H]21**

1: C8 on C9 equatorial; C4 on C14 equatorial | 0.000
2: differs in other angles | 0.225

**c1ccc2c(c1)OC[C@@H]1CCCC[C@H]21**

1: C8 on C9 equatorial; C4 on C14 axial | 0.000
2: C8 on C9 axial; C4 on C14 equatorial | 0.009
3: differs in other angles | 0.173